One bond to hydrogen stretched or pressed, calculated positions (bohr) and forces (hartree/bohr, ±0.00018). Atoms in the order of the SMILES, hydrogens last

| molecule | bond | relaxed length (bohr) | length (bohr) | force on H, away from its neighbour (hartree/bohr) | energy above the relaxed shape (hartree) |
| --- | --- | --- | --- | --- | --- |
| CC(C)/C=C/[C@H](O)[N+](=O)[O-] | C3–H17 | 2.061 | 1.896 | 0.0718 | 0.0054 |

CC(C)/C=C/[C@H](O)[N+](=O)[O-]:

atom x y z Fx Fy Fz
C1 1.499 -3.739 -2.324 -0.0004 -0.0004 0.0001
C2 0.582 -2.832 0.258 -0.0005 0.0014 0.0000
C3 -1.352 -4.674 1.352 -0.0271 0.0615 -0.0056
C4 -0.547 -0.247 0.036 0.0001 0.0003 -0.0002
C5 0.302 1.790 1.241 0.0004 -0.0003 0.0000
C6 -0.900 4.344 0.975 -0.0003 0.0003 -0.0002
O7 -2.824 4.521 -0.758 0.0000 0.0000 0.0002
N8 1.235 6.149 0.214 0.0004 0.0000 0.0001
O9 2.667 6.823 1.882 -0.0002 0.0000 0.0000
O10 1.398 6.686 -2.021 -0.0001 -0.0001 0.0000
H11 -0.077 -3.842 -3.651 0.0001 0.0001 0.0001
H12 2.912 -2.465 -3.107 0.0001 0.0000 0.0001
H13 2.325 -5.620 -2.178 0.0001 0.0000 -0.0001
H14 2.199 -2.727 1.539 -0.0001 0.0000 -0.0001
H15 -1.993 -4.069 3.210 -0.0006 0.0013 -0.0002
H16 -2.998 -4.806 0.117 -0.0006 0.0013 0.0000
H17 -0.602 -6.408 1.512 0.0287 -0.0655 0.0059
H18 -2.188 -0.063 -1.183 0.0001 -0.0001 0.0001
H19 1.909 1.692 2.506 0.0000 0.0001 0.0000
H20 -1.554 5.080 2.779 0.0000 -0.0001 0.0000
H21 -2.057 4.564 -2.412 0.0000 0.0000 0.0000